## Calculated deprotonation enthalpies of O=C(NCCl)OCC(F)(F)F (isolated molecules, 298.15 K, machine-learned potential, ±2 kJ/mol)

{"ion_formed": "O=C([N-]CCl)OCC(F)(F)F", "atom": "N", "deprotonation_enthalpy_kj_per_mol": 1425}